## Conformers (computed, isolated molecules, atoms numbered as in the SMILES, hydrogens last, ±0.004 eV)

### C=C[C@@H]1C[C@H](C(C)=O)OC1=O

| conformer | shape | relative energy (eV) |
| --- | --- | --- |
| 1 | C1-C2-C3-C4 -6°; C4-C5-C6-C7 -128° | 0.000 |
| 2 | C1-C2-C3-C4 -16°; C4-C5-C6-C7 -98° | 0.002 |
| 3 | C1-C2-C3-C4 -119°; C4-C5-C6-C7 -97° | 0.024 |
| 4 | C1-C2-C3-C4 114°; C4-C5-C6-C7 -95° | 0.058 |
| 5 | C1-C2-C3-C4 -138°; C4-C5-C6-C7 -135° | 0.062 |

### C=C[C@@H]1C[C@H](C(N)=O)C(=O)O1

| conformer | shape | relative energy (eV) |
| --- | --- | --- |
| 1 | C1-C2-C3-C4 -119°; C4-C5-C6-N7 -161°; C5-C6-N7-H19 175°; hydrogen bond N7-H···O10 2.04 Å | 0.000 |
| 2 | C1-C2-C3-C4 115°; C4-C5-C6-N7 -161°; C5-C6-N7-H19 175°; hydrogen bond N7-H···O10 2.04 Å | 0.016 |
| 3 | C1-C2-C3-C4 -128°; C4-C5-C6-N7 -171°; C5-C6-N7-H19 17°; hydrogen bond N7-H···O10 2.20 Å | 0.028 |
| 4 | C1-C2-C3-C4 -6°; C4-C5-C6-N7 -161°; C5-C6-N7-H19 11°; hydrogen bond N7-H···O10 2.12 Å | 0.038 |

### C=C[C@@H]1C[C@@H](C(N)=O)OC1=O

| conformer | shape | relative energy (eV) |
| --- | --- | --- |
| 1 | C1-C2-C3-C4 -16°; C4-C5-C6-N7 125°; C5-C6-N7-H19 6° | 0.000 |
| 2 | C1-C2-C3-C4 117°; C4-C5-C6-N7 114°; C5-C6-N7-H19 179° | 0.037 |
| 3 | C1-C2-C3-C4 -5°; C4-C5-C6-N7 113°; C5-C6-N7-H19 178° | 0.037 |
| 4 | C1-C2-C3-C4 -131°; C4-C5-C6-N7 112°; C5-C6-N7-H19 7° | 0.062 |